# Computed bond lengths and angles (isolated molecules, atoms numbered as in the SMILES, hydrogens last)

## CN[C@@H]1CC[C@H]1Oc1ccc2cnc(B(O)O)c([N+](=O)[O-])c2c1

bond	length (Å)
C1-N2	1.456
N2-C3	1.442
C3-C4	1.544
C4-C5	1.548
C5-C6	1.539
C6-O7	1.419
O7-C8	1.349
C8:C9	1.420
C9:C10	1.365
C10:C11	1.417
C11:C12	1.414
C12:N13	1.311
N13:C14	1.373
C14-B15	1.578
B15-O16	1.354
B15-O17	1.353
C14:C18	1.370
C18-N19	1.468
N19=O20	1.222
N19-O21	1.220
C18:C22	1.413
C22:C23	1.412
C6-C3	1.523
C23:C8	1.376
C22:C11	1.411
C1-H24	1.097
C1-H25	1.087
C1-H26	1.089
N2-H27	1.013
C3-H28	1.100
C4-H29	1.089
C4-H30	1.086
C5-H31	1.089
C5-H32	1.086
C6-H33	1.093
C9-H34	1.080
C10-H35	1.082
C12-H36	1.085
O16-H37	0.959
O17-H38	0.966
C23-H39	1.079

angle	value (degrees)
C1-N2-C3	111.7
N2-C3-C4	117.7
N2-C3-C6	117.2
C4-C3-C6	87.6
C3-C4-C5	88.0
C4-C5-C6	86.9
C5-C6-O7	119.6
C5-C6-C3	89.1
O7-C6-C3	113.7
C6-O7-C8	117.3
O7-C8-C9	114.7
O7-C8-C23	124.5
C9-C8-C23	120.8
C8-C9-C10	120.4

## CN[C@@H]1CC[C@@]2(NO[Si](C)(C)C)NOC[C@@H]2C1

bond	length (Å)
C1-N2	1.456
N2-C3	1.457
C3-C4	1.531
C4-C5	1.532
C5-C6	1.520
C6-N7	1.474
N7-O8	1.450
O8-Si9	1.677
Si9-C10	1.860
Si9-C11	1.858
Si9-C12	1.858
C6-N13	1.448
N13-O14	1.477
O14-C15	1.432
C15-C16	1.514
C16-C17	1.514
C17-C3	1.535
C16-C6	1.522
C1-H18	1.088
C1-H19	1.088
C1-H20	1.098
N2-H21	1.012
C3-H22	1.104
C4-H23	1.094
C4-H24	1.092
C5-H25	1.089
C5-H26	1.090
N7-H27	1.015
C10-H28	1.091
C10-H29	1.091
C10-H30	1.090
C11-H31	1.091
C11-H32	1.090
C11-H33	1.090
C12-H34	1.091
C12-H35	1.092
C12-H36	1.092
N13-H37	1.017
C15-H38	1.089
C15-H39	1.092
C16-H40	1.094
C17-H41	1.093
C17-H42	1.091

angle	value (degrees)
C1-N2-C3	113.8
N2-C3-C4	108.6
N2-C3-C17	110.5
C4-C3-C17	112.2
C3-C4-C5	114.0
C4-C5-C6	109.2
C5-C6-N7	113.1
C5-C6-N13	114.0
C5-C6-C16	109.9
N7-C6-N13	110.3
N7-C6-C16	108.3
N13-C6-C16	100.5
C6-N7-O8	107.0
N7-O8-Si9	108.1

## CN[C@@H]1CC[C@@]2(NO[Si](C)(C)C)NOC[C@H]2C1

bond	length (Å)
C1-N2	1.456
N2-C3	1.461
C3-C4	1.537
C4-C5	1.525
C5-C6	1.519
C6-N7	1.468
N7-O8	1.451
O8-Si9	1.672
Si9-C10	1.857
Si9-C11	1.860
Si9-C12	1.860
C6-N13	1.467
N13-O14	1.455
O14-C15	1.420
C15-C16	1.538
C16-C17	1.520
C17-C3	1.529
C16-C6	1.542
C1-H18	1.099
C1-H19	1.088
C1-H20	1.088
N2-H21	1.013
C3-H22	1.102
C4-H23	1.092
C4-H24	1.090
C5-H25	1.090
C5-H26	1.089
N7-H27	1.019
C10-H28	1.091
C10-H29	1.090
C10-H30	1.090
C11-H31	1.091
C11-H32	1.091
C11-H33	1.090
C12-H34	1.091
C12-H35	1.092
C12-H36	1.090
N13-H37	1.018
C15-H38	1.094
C15-H39	1.087
C16-H40	1.091
C17-H41	1.092
C17-H42	1.093

angle	value (degrees)
C1-N2-C3	112.8
N2-C3-C4	109.8
N2-C3-C17	109.2
C4-C3-C17	110.9
C3-C4-C5	111.6
C4-C5-C6	109.1
C5-C6-N7	110.1
C5-C6-N13	111.7
C5-C6-C16	113.0
N7-C6-N13	113.1
N7-C6-C16	106.7
N13-C6-C16	101.8
C6-N7-O8	106.9
N7-O8-Si9	109.5

## CN[C@@H]1CC[C@]2(NO[Si](C)(C)C)NOC[C@@H]2C1

bond	length (Å)
C1-N2	1.455
N2-C3	1.461
C3-C4	1.537
C4-C5	1.524
C5-C6	1.519
C6-N7	1.469
N7-O8	1.450
O8-Si9	1.673
Si9-C10	1.857
Si9-C11	1.860
Si9-C12	1.860
C6-N13	1.467
N13-O14	1.456
O14-C15	1.419
C15-C16	1.538
C16-C17	1.519
C17-C3	1.529
C16-C6	1.542
C1-H18	1.088
C1-H19	1.089
C1-H20	1.098
N2-H21	1.012
C3-H22	1.101
C4-H23	1.091
C4-H24	1.089
C5-H25	1.090
C5-H26	1.089
N7-H27	1.019
C10-H28	1.090
C10-H29	1.090
C10-H30	1.091
C11-H31	1.091
C11-H32	1.090
C11-H33	1.091
C12-H34	1.091
C12-H35	1.089
C12-H36	1.092
N13-H37	1.018
C15-H38	1.094
C15-H39	1.087
C16-H40	1.093
C17-H41	1.092
C17-H42	1.094

angle	value (degrees)
C1-N2-C3	113.3
N2-C3-C4	110.4
N2-C3-C17	108.2
C4-C3-C17	110.9
C3-C4-C5	111.4
C4-C5-C6	109.1
C5-C6-N7	110.3
C5-C6-N13	111.8
C5-C6-C16	112.9
N7-C6-N13	113.0
N7-C6-C16	106.7
N13-C6-C16	101.7
C6-N7-O8	106.9
N7-O8-Si9	109.8